Enthalpies of isomers of C6H8O, calculated (isolated molecules, 298.15 K, ±0.3 kcal/mol):

isomer: relative enthalpy (kcal/mol)
- C#C/C=C/COC: 42.0
- CC(=O)CC1C=C1: 35.5
- O=C=CCC1CC1: 16.9
- CC(=O)C1=CCC1: 8.5
- C=C/C=C/CC=O: 6.9
- CC1C=COC=C1: 2.1
- C/C=C/C=C/C=O: 0.1
- C=C(C)/C=C/C=O: 0.0